Bond lengths and angles of C#C[C@H]1CC[C@H]2O[C@H](OC)S[C@@H](C(C)(C)CNCC(C)(C)C)[C@@H]2C1 (computed, gas phase, atoms numbered as in the SMILES, hydrogens last):

| bond | length (Å) |
| --- | --- |
| C1#C2 | 1.206 |
| C2-C3 | 1.466 |
| C3-C4 | 1.530 |
| C4-C5 | 1.518 |
| C5-C6 | 1.518 |
| C6-O7 | 1.426 |
| O7-C8 | 1.392 |
| C8-O9 | 1.400 |
| O9-C10 | 1.419 |
| C8-S11 | 1.798 |
| S11-C12 | 1.834 |
| C12-C13 | 1.562 |
| C13-C14 | 1.535 |
| C13-C15 | 1.534 |
| C13-C16 | 1.539 |
| C16-N17 | 1.464 |
| N17-C18 | 1.457 |
| C18-C19 | 1.530 |
| C19-C20 | 1.526 |
| C19-C21 | 1.528 |
| C19-C22 | 1.526 |
| C12-C23 | 1.546 |
| C23-C24 | 1.534 |
| C24-C3 | 1.535 |
| C23-C6 | 1.537 |

| angle | value (degrees) |
| --- | --- |
| C1-C2-C3 | 178.8 |
| C2-C3-C4 | 111.5 |
| C2-C3-C24 | 110.5 |
| C4-C3-C24 | 110.2 |
| C3-C4-C5 | 110.3 |
| C4-C5-C6 | 111.9 |
| C5-C6-O7 | 104.3 |
| C5-C6-C23 | 112.5 |
| O7-C6-C23 | 113.6 |
| C6-O7-C8 | 114.7 |
| O7-C8-O9 | 112.2 |
| O7-C8-S11 | 113.4 |
| O9-C8-S11 | 108.5 |
| C8-O9-C10 | 112.1 |